Geometry (calculated, isolated molecules, Å, at the energy minimum):

C#CC[C@H](C)CC=O, C7H10O:

Rotational constants (GHz): 2.718, 1.464, 1.188

18
C#CC[C@H](C)CC=O
H -2.4719 0.3791 -0.7278
C -0.6470 0.1851 0.4231
C 0.9695 -1.6399 -0.1317
H -0.5729 1.9292 -0.8595
O 1.1945 2.0131 1.6288
C 1.0713 2.0692 0.4284
H -2.3381 -1.1409 0.1579
C 0.2867 -0.9201 0.9431
C -1.7781 -0.3995 -0.4118
H 1.6751 2.7857 -0.1570
H -1.0654 0.6728 1.3055
C 0.1178 1.2311 -0.3739
H -0.2987 -1.6315 1.5278
H 0.6823 0.7662 -1.1888
C 1.5206 -2.2075 -1.0419
H 1.0272 -0.4853 1.6134
H 2.0114 -2.7185 -1.8322
H -1.3845 -0.8883 -1.3034

C#CC[C@H](CBr)CC=O, C7H9BrO:

Rotational constants (GHz): 1.303, 0.716, 0.509

18
C#CC[C@H](CBr)CC=O
H -1.2513 -0.3724 -0.3925
C -0.6932 2.2470 -0.3225
Br 2.1476 -0.0851 -2.1511
C -0.1660 -0.2347 -0.3992
C -0.5414 -1.4701 2.8809
H -0.9471 -1.5098 3.8611
H -0.2513 0.4566 -2.4487
C 0.2283 -0.3184 -1.8631
H -0.0399 1.0874 1.3010
C 0.1357 1.1199 0.2210
H 0.2860 -2.3213 -0.0942
H -0.0024 -1.2944 -2.2790
H -0.4596 3.2448 0.0884
H 1.1901 1.3853 0.0976
C -0.0752 -1.4444 1.7696
C 0.4644 -1.3717 0.4142
H 1.5465 -1.2367 0.4590
O -1.5713 2.1178 -1.1424

C#CC[C@H](CC=O)C(=O)O, C7H8O3:

Rotational constants (GHz): 1.599, 1.052, 0.814

18
C#CC[C@H](CC=O)C(=O)O
H 2.4471 2.3188 -0.5433
H 1.3485 -0.9642 3.4746
O 1.5134 2.1307 -0.3873
H -1.8623 -2.5460 -1.2438
H -1.6765 0.5227 0.9097
C -0.6238 0.7935 0.8443
C -0.2774 -1.0527 -0.8698
C 0.1323 0.1149 1.8952
O -2.6444 -0.7069 -1.0796
O 2.1994 0.1627 -1.2027
H -0.5511 1.8703 0.9846
C -1.7047 -1.4667 -1.0758
H 0.2781 -1.3223 -1.7713
C -0.1186 0.4245 -0.5617
C 0.7839 -0.4645 2.7274
H 0.1517 -1.6671 -0.0735
C 1.3187 0.8490 -0.7555
H -0.7145 1.0035 -1.2714